# Calculated bond lengths and angles (gas phase, atoms numbered as in the SMILES, hydrogens last)

## C=C[C@@H](N/C=C\CN)[C@H]1CO1

| bond | length (Å) |
| --- | --- |
| C1=C2 | 1.331 |
| C2-C3 | 1.500 |
| C3-N4 | 1.456 |
| N4-C5 | 1.387 |
| C5=C6 | 1.343 |
| C6-C7 | 1.501 |
| C7-N8 | 1.470 |
| C3-C9 | 1.505 |
| C9-C10 | 1.457 |
| C10-O11 | 1.433 |
| O11-C9 | 1.429 |
| C1-H12 | 1.080 |
| C1-H13 | 1.082 |
| C2-H14 | 1.085 |
| C3-H15 | 1.099 |
| N4-H16 | 1.017 |
| C5-H17 | 1.083 |
| C6-H18 | 1.080 |
| C7-H19 | 1.094 |
| C7-H20 | 1.094 |
| N8-H21 | 1.011 |
| N8-H22 | 1.012 |
| C9-H23 | 1.085 |
| C10-H24 | 1.082 |
| C10-H25 | 1.083 |

| angle | value (degrees) |
| --- | --- |
| C1-C2-C3 | 123.8 |
| C2-C3-N4 | 111.0 |
| C2-C3-C9 | 109.8 |
| N4-C3-C9 | 107.4 |
| C3-N4-C5 | 117.7 |
| N4-C5-C6 | 125.0 |
| C5-C6-C7 | 123.9 |
| C6-C7-N8 | 111.2 |
| C3-C9-C10 | 121.2 |
| C3-C9-O11 | 115.3 |
| C10-C9-O11 | 59.5 |
| C9-C10-O11 | 59.3 |
| C10-O11-C9 | 61.2 |

## c1cnc(OC[C@@H](C[C@@H]2CCCNCC2)C[C@H]2CCSC2)nc1

| bond | length (Å) |
| --- | --- |
| C1:C2 | 1.381 |
| C2:N3 | 1.337 |
| N3:C4 | 1.331 |
| C4-O5 | 1.335 |
| O5-C6 | 1.434 |
| C6-C7 | 1.523 |
| C7-C8 | 1.530 |
| C8-C9 | 1.531 |
| C9-C10 | 1.535 |
| C10-C11 | 1.530 |
| C11-C12 | 1.523 |
| C12-N13 | 1.456 |
| N13-C14 | 1.460 |
| C14-C15 | 1.527 |
| C7-C16 | 1.535 |
| C16-C17 | 1.525 |
| C17-C18 | 1.525 |
| C18-C19 | 1.522 |
| C19-S20 | 1.827 |
| S20-C21 | 1.822 |
| C4:N22 | 1.336 |
| N22:C23 | 1.327 |
| C23:C1 | 1.391 |
| C15-C9 | 1.536 |
| C21-C17 | 1.526 |
| C1-H24 | 1.078 |
| C2-H25 | 1.083 |
| C6-H26 | 1.087 |
| C6-H27 | 1.090 |
| C7-H28 | 1.092 |
| C8-H29 | 1.094 |
| C8-H30 | 1.096 |
| C9-H31 | 1.095 |
| C10-H32 | 1.093 |
| C10-H33 | 1.092 |
| C11-H34 | 1.092 |
| C11-H35 | 1.092 |
| C12-H36 | 1.102 |
| C12-H37 | 1.091 |
| N13-H38 | 1.010 |
| C14-H39 | 1.101 |
| C14-H40 | 1.090 |
| C15-H41 | 1.094 |
| C15-H42 | 1.092 |
| C16-H43 | 1.097 |
| C16-H44 | 1.092 |
| C17-H45 | 1.096 |
| C18-H46 | 1.093 |
| C18-H47 | 1.091 |
| C19-H48 | 1.087 |
| C19-H49 | 1.089 |
| C21-H50 | 1.088 |
| C21-H51 | 1.092 |
| C23-H52 | 1.083 |

| angle | value (degrees) |
| --- | --- |
| C2-C1-C23 | 116.0 |
| C1-C2-N3 | 122.6 |
| C2-N3-C4 | 115.8 |
| N3-C4-O5 | 119.3 |
| N3-C4-N22 | 127.2 |
| O5-C4-N22 | 113.5 |
| C4-O5-C6 | 117.6 |
| O5-C6-C7 | 111.8 |
| C6-C7-C8 | 109.5 |
| C6-C7-C16 | 110.3 |
| C8-C7-C16 | 112.0 |
| C7-C8-C9 | 115.6 |
| C8-C9-C10 | 109.8 |
| C8-C9-C15 | 110.5 |

## c1cnc(OC[C@@H](C[C@H]2CCCNCC2)C[C@H]2CCSC2)nc1

| bond | length (Å) |
| --- | --- |
| C1:C2 | 1.392 |
| C2:N3 | 1.327 |
| N3:C4 | 1.336 |
| C4-O5 | 1.333 |
| O5-C6 | 1.435 |
| C6-C7 | 1.520 |
| C7-C8 | 1.530 |
| C8-C9 | 1.531 |
| C9-C10 | 1.536 |
| C10-C11 | 1.530 |
| C11-C12 | 1.524 |
| C12-N13 | 1.455 |
| N13-C14 | 1.461 |
| C14-C15 | 1.526 |
| C7-C16 | 1.528 |
| C16-C17 | 1.533 |
| C17-C18 | 1.529 |
| C18-C19 | 1.523 |
| C19-S20 | 1.825 |
| S20-C21 | 1.828 |
| C4:N22 | 1.331 |
| N22:C23 | 1.337 |
| C23:C1 | 1.381 |
| C15-C9 | 1.534 |
| C21-C17 | 1.529 |
| C1-H24 | 1.078 |
| C2-H25 | 1.083 |
| C6-H26 | 1.090 |
| C6-H27 | 1.089 |
| C7-H28 | 1.091 |
| C8-H29 | 1.095 |
| C8-H30 | 1.093 |
| C9-H31 | 1.096 |
| C10-H32 | 1.094 |
| C10-H33 | 1.093 |
| C11-H34 | 1.092 |
| C11-H35 | 1.092 |
| C12-H36 | 1.091 |
| C12-H37 | 1.102 |
| N13-H38 | 1.011 |
| C14-H39 | 1.090 |
| C14-H40 | 1.101 |
| C15-H41 | 1.093 |
| C15-H42 | 1.093 |
| C16-H43 | 1.093 |
| C16-H44 | 1.095 |
| C17-H45 | 1.093 |
| C18-H46 | 1.090 |
| C18-H47 | 1.092 |
| C19-H48 | 1.090 |
| C19-H49 | 1.087 |
| C21-H50 | 1.089 |
| C21-H51 | 1.089 |
| C23-H52 | 1.083 |

| angle | value (degrees) |
| --- | --- |
| C2-C1-C23 | 116.0 |
| C1-C2-N3 | 123.0 |
| C2-N3-C4 | 115.5 |
| N3-C4-O5 | 113.4 |
| N3-C4-N22 | 127.2 |
| O5-C4-N22 | 119.4 |
| C4-O5-C6 | 118.0 |
| O5-C6-C7 | 112.1 |
| C6-C7-C8 | 111.6 |
| C6-C7-C16 | 110.4 |
| C8-C7-C16 | 110.9 |
| C7-C8-C9 | 113.9 |
| C8-C9-C10 | 111.2 |
| C8-C9-C15 | 108.8 |

## OC[C@@H](CCl)[C@@H]1CO1

| bond | length (Å) |
| --- | --- |
| O1-C2 | 1.412 |
| C2-C3 | 1.528 |
| C3-C4 | 1.522 |
| C4-Cl5 | 1.785 |
| C3-C6 | 1.512 |
| C6-C7 | 1.461 |
| C7-O8 | 1.435 |
| O8-C6 | 1.439 |
| O1-H9 | 0.963 |
| C2-H10 | 1.094 |
| C2-H11 | 1.087 |
| C3-H12 | 1.095 |
| C4-H13 | 1.086 |
| C4-H14 | 1.086 |
| C6-H15 | 1.086 |
| C7-H16 | 1.082 |
| C7-H17 | 1.081 |

| angle | value (degrees) |
| --- | --- |
| O1-C2-C3 | 112.7 |
| C2-C3-C4 | 111.3 |
| C2-C3-C6 | 113.3 |
| C4-C3-C6 | 108.5 |
| C3-C4-Cl5 | 111.4 |
| C3-C6-C7 | 123.9 |
| C3-C6-O8 | 117.7 |
| C7-C6-O8 | 59.3 |
| C6-C7-O8 | 59.6 |
| C7-O8-C6 | 61.1 |